# Computed conformers of COc1ccc([SiH2]C[N+](=O)[O-])cc1 (gas phase, atoms numbered as in the SMILES, hydrogens last, from a machine-learned potential, ±0.4 kJ/mol)

conformer: shape | relative energy (kJ/mol)
1: C1-O2-C3-C4 0°; C5-C6-Si7-C8 74°; C6-Si7-C8-N9 -47°; Si7-C8-N9-O10 113° | 0.0
2: C1-O2-C3-C4 -179°; C5-C6-Si7-C8 -107°; C6-Si7-C8-N9 -75°; Si7-C8-N9-O10 -93° | 2.4
3: C1-O2-C3-C4 -179°; C5-C6-Si7-C8 -58°; C6-Si7-C8-N9 94°; Si7-C8-N9-O10 110° | 2.8
4: C1-O2-C3-C4 -180°; C5-C6-Si7-C8 -70°; C6-Si7-C8-N9 74°; Si7-C8-N9-O10 -85° | 2.9
5: C1-O2-C3-C4 -179°; C5-C6-Si7-C8 -86°; C6-Si7-C8-N9 179°; Si7-C8-N9-O10 89° | 3.1